Bond dissociation enthalpies (calculated, gas phase, 298.15 K, machine-learned potential, ±0.5 kcal/mol)

CC(=O)NCC=CC(=O)CF:

bond: radicals formed | bond dissociation enthalpy (kcal/mol)
C-C: [CH3] + O=[C]NCC=CC(=O)CF | 88.9
C-N: C[C]=O + [NH]CC=CC(=O)CF | 96.3
C-N: CC([NH])=O + [CH2]C=CC(=O)CF | 76.9
C-C: [CH2]NC(C)=O + [CH]=CC(=O)CF | 96.0
C-C: [CH]=CCNC(C)=O + O=[C]CF | 97.7
C-C: CC(=O)NCC=C[C]=O + [CH2]F | 82.8
C-F: [CH2]C(=O)C=CCNC(C)=O + [F] | 103.9
C-H: [CH2]C(=O)NCC=CC(=O)CF + [H] | 98.7
N-H: CC(=O)[N]CC=CC(=O)CF + [H] | 107.5
C-H: CC(=O)N[CH]C=CC(=O)CF + [H] | 74.6
C-H: CC(=O)NC[C]=CC(=O)CF + [H] | 107.7
C-H: CC(=O)NCC=[C]C(=O)CF + [H] | 110.1
C-H: CC(=O)NCC=CC(=O)[CH]F + [H] | 90.6

CC(=O)NCC=CC(=O)CN:

C-C: [CH3] + NCC(=O)C=CCN[C]=O | 88.5
C-N: C[C]=O + [NH]CC=CC(=O)CN | 96.7
C-N: CC([NH])=O + [CH2]C=CC(=O)CN | 77.8
C-C: [CH2]NC(C)=O + [CH]=CC(=O)CN | 94.4
C-C: [CH]=CCNC(C)=O + NC[C]=O | 96.2
C-C: CC(=O)NCC=C[C]=O + [CH2]N | 77.2
C-N: [CH2]C(=O)C=CCNC(C)=O + [NH2] | 80.6
C-H: [CH2]C(=O)NCC=CC(=O)CN + [H] | 98.4
N-H: CC(=O)[N]CC=CC(=O)CN + [H] | 107.3
C-H: CC(=O)N[CH]C=CC(=O)CN + [H] | 71.0
C-H: CC(=O)NC[C]=CC(=O)CN + [H] | 107.0
C-H: CC(=O)NCC=[C]C(=O)CN + [H] | 109.1
C-H: CC(=O)NCC=CC(=O)[CH]N + [H] | 73.6
N-H: CC(=O)NCC=CC(=O)C[NH] + [H] | 100.4

CC(=O)NCC=CC(=O)CN(C)C:

C-C: [CH3] + CN(C)CC(=O)C=CCN[C]=O | 88.3
C-N: C[C]=O + CN(C)CC(=O)C=CC[NH] | 96.9
C-N: CC([NH])=O + [CH2]C=CC(=O)CN(C)C | 77.5
C-C: [CH2]NC(C)=O + [CH]=CC(=O)CN(C)C | 95.0
C-C: [CH]=CCNC(C)=O + CN(C)C[C]=O | 95.4
C-C: CC(=O)NCC=C[C]=O + [CH2]N(C)C | 75.0
C-N: [CH2]C(=O)C=CCNC(C)=O + C[N]C | 73.2
C-N: C[N]CC(=O)C=CCNC(C)=O + [CH3] | 79.3
C-H: [CH2]C(=O)NCC=CC(=O)CN(C)C + [H] | 98.4
N-H: CC(=O)[N]CC=CC(=O)CN(C)C + [H] | 108.3
C-H: CC(=O)N[CH]C=CC(=O)CN(C)C + [H] | 75.2
C-H: CC(=O)NC[C]=CC(=O)CN(C)C + [H] | 106.8
C-H: CC(=O)NCC=[C]C(=O)CN(C)C + [H] | 107.0
C-H: CC(=O)NCC=CC(=O)[CH]N(C)C + [H] | 75.0
C-H: [CH2]N(C)CC(=O)C=CCNC(C)=O + [H] | 93.1

CC(=O)NCC=CC(=O)CO:

C-C: [CH3] + O=[C]NCC=CC(=O)CO | 89.0
C-N: C[C]=O + [NH]CC=CC(=O)CO | 95.7
C-N: CC([NH])=O + [CH2]C=CC(=O)CO | 77.6
C-C: [CH2]NC(C)=O + [CH]=CC(=O)CO | 94.9
C-C: [CH]=CCNC(C)=O + O=[C]CO | 99.4
C-C: CC(=O)NCC=C[C]=O + [CH2]O | 82.5
C-O: [CH2]C(=O)C=CCNC(C)=O + [OH] | 90.2
C-H: [CH2]C(=O)NCC=CC(=O)CO + [H] | 98.6
N-H: CC(=O)[N]CC=CC(=O)CO + [H] | 107.2
C-H: CC(=O)N[CH]C=CC(=O)CO + [H] | 74.5
C-H: CC(=O)NC[C]=CC(=O)CO + [H] | 107.7
C-H: CC(=O)NCC=[C]C(=O)CO + [H] | 109.1
C-H: CC(=O)NCC=CC(=O)[CH]O + [H] | 79.4
O-H: CC(=O)NCC=CC(=O)C[O] + [H] | 108.8

CC(=O)NCC=CC(=O)CS:

C-C: [CH3] + O=[C]NCC=CC(=O)CS | 88.5
C-N: C[C]=O + [NH]CC=CC(=O)CS | 96.7
C-N: CC([NH])=O + [CH2]C=CC(=O)CS | 77.8
C-C: [CH2]NC(C)=O + [CH]=CC(=O)CS | 94.8
C-C: [CH]=CCNC(C)=O + O=[C]CS | 96.8
C-C: CC(=O)NCC=C[C]=O + [CH2]S | 76.7
C-S: [CH2]C(=O)C=CCNC(C)=O + [SH] | 68.1
C-H: [CH2]C(=O)NCC=CC(=O)CS + [H] | 98.8
N-H: CC(=O)[N]CC=CC(=O)CS + [H] | 107.3
C-H: CC(=O)N[CH]C=CC(=O)CS + [H] | 77.2
C-H: CC(=O)NC[C]=CC(=O)CS + [H] | 107.4
C-H: CC(=O)NCC=[C]C(=O)CS + [H] | 107.3
C-H: CC(=O)NCC=CC(=O)[CH]S + [H] | 80.2
S-H: CC(=O)NCC=CC(=O)C[S] + [H] | 87.7

CC(=O)OCC(=O)C=CCBr:

C-C: [CH3] + O=[C]OCC(=O)C=CCBr | 96.4
C-O: C[C]=O + [O]CC(=O)C=CCBr | 99.4
C-O: CC([O])=O + [CH2]C(=O)C=CCBr | 80.8
C-C: [CH2]OC(C)=O + O=[C]C=CCBr | 81.5
C-C: CC(=O)OC[C]=O + [CH]=CCBr | 96.8
C-C: [CH]=CC(=O)COC(C)=O + [CH2]Br | 100.1
C-Br: [CH2]C=CC(=O)COC(C)=O + [Br] | 52.9
C-H: [CH2]C(=O)OCC(=O)C=CCBr + [H] | 98.9
C-H: CC(=O)O[CH]C(=O)C=CCBr + [H] | 89.4
C-H: CC(=O)OCC(=O)[C]=CCBr + [H] | 108.8
C-H: CC(=O)OCC(=O)C=[C]CBr + [H] | 109.5
C-H: CC(=O)OCC(=O)C=C[CH]Br + [H] | 82.0